# Calculated reaction enthalpies from bond strengths (isolated molecules, 298.15 K, bond dissociation enthalpies in kcal/mol, ±0.5 kcal/mol)

O=CCCC(F)Cl + N → NC(=O)CCC(F)Cl + [H][H]; broken C-H in O=CCCC(F)Cl 90.2, N-H in N 107.2; formed C-N in NC(=O)CCC(F)Cl 100.1, H-H in [H][H] 104.1; ΔH 197.4 - 204.2 = -6.8 kcal/mol